A relaxed molecule, calculated positions (Å). Atoms in the order of the SMILES, hydrogens last

26
C8H15NOSi
C 1.454 3.086 -1.576
C 0.394 2.045 -1.320
O -0.458 1.772 -2.150
N 0.450 1.428 -0.110
C -0.469 0.361 0.250
C -0.866 0.512 1.693
C -1.006 -0.516 2.532
C -0.822 -1.947 2.120
C -0.776 -2.095 0.602
C 0.125 -1.026 -0.029
Si 0.424 -1.391 -1.853
H 0.965 4.031 -1.801
H 2.135 3.222 -0.738
H 2.019 2.786 -2.455
H 1.211 1.637 0.511
H -1.343 0.515 -0.389
H -1.047 1.523 2.038
H -1.278 -0.320 3.561
H -1.631 -2.551 2.536
H 0.102 -2.335 2.561
H -0.431 -3.096 0.337
H -1.787 -1.990 0.198
H 1.102 -1.070 0.471
H 1.005 -2.750 -1.927
H -0.852 -1.383 -2.594
H 1.380 -0.449 -2.464

Bonds of each atom but hydrogen, with their lengths:
C1: C2 1.508, H12 1.088, H13 1.088, H14 1.087
C2: C1 1.508, O3 1.220, N4 1.359
O3: C2 1.220
N4: C2 1.359, C5 1.453, H15 1.004
C5: N4 1.453, C6 1.504, C10 1.534, H16 1.094
C6: C5 1.504, C7 1.334, H17 1.083
C7: C6 1.334, C8 1.500, H18 1.082
C8: C7 1.500, C9 1.526, H19 1.092, H20 1.095
C9: C8 1.526, C10 1.534, H21 1.091, H22 1.094
C10: C5 1.534, C9 1.534, Si11 1.884, H23 1.098
Si11: C10 1.884, H24 1.480, H25 1.476, H26 1.475

Double bonds: C2=O3, C6=C7

SMILES: CC(=O)N[C@@H]1C=CCC[C@H]1[SiH3]